Proton affinities (computed, gas phase, 298.15 K, machine-learned potential, ±2 kJ/mol)

OCc1ccc(S)nc1

ion formed	atom	proton affinity (kJ/mol)
OCc1ccc(S)[nH+]c1	N	936.7
OCc1ccc([SH2+])nc1	S	794.0
[OH2+]Cc1ccc(S)nc1	O	784.5

[SiH3]OCc1ccncc1

ion formed	atom	proton affinity (kJ/mol)
[SiH3]OCc1cc[nH+]cc1	N	949.4
[SiH3][OH+]Cc1ccncc1	O	788.0

CSc1cccnc1C(=O)OO

ion formed	atom	proton affinity (kJ/mol)
CSc1ccc[nH+]c1C(=O)OO	N	924.4
CSc1cccnc1C(=[OH+])OO	O	868.9
C[SH+]c1cccnc1C(=O)OO	S	828.7

CCc1ccccc1N

ion formed	atom	proton affinity (kJ/mol)
CCc1ccccc1[NH3+]	N	891.3